## Computed vibrations (gas phase, harmonic)

### O=C1OC[C@H](CCO)[C@H]1Cc1ccccc1, C13H16O3

Harmonic vibrations (cm^-1): 26, 39, 57, 72, 104, 127, 167, 182, 213, 218, 268, 292, 355, 367, 413, 435, 477, 481, 529, 577, 622, 628, 670, 714, 724, 774, 792, 830, 856, 867, 898, 939, 944, 978, 991, 993, 1011, 1018, 1039, 1052, 1059, 1097, 1102, 1118, 1130, 1153, 1173, 1186, 1202, 1205, 1214, 1238, 1242, 1246, 1292, 1313, 1317, 1335, 1356, 1368, 1371, 1387, 1395, 1428, 1459, 1477, 1487, 1490, 1523, 1529, 1534, 1631, 1654, 1834, 3003, 3006, 3026, 3040, 3050, 3053, 3062, 3077, 3098, 3160, 3171, 3181, 3189, 3198, 3207, 3858
Zero-point energy: 169.6 kcal/mol
Entropy at 298.15 K (vibrations below 60 cm^-1 counted as 60): 508.6 J/(mol K)
Rotational constants (GHz): 0.682, 0.411, 0.307

### C#CN1CCO[C@H](S)C1, C6H9NOS

Harmonic vibrations (cm^-1): 92, 128, 144, 216, 250, 288, 341, 374, 377, 444, 472, 520, 561, 575, 666, 783, 801, 890, 901, 957, 1024, 1054, 1102, 1122, 1150, 1186, 1201, 1244, 1280, 1311, 1338, 1360, 1380, 1404, 1422, 1485, 1496, 1501, 2191, 2700, 2986, 2996, 3015, 3019, 3113, 3127, 3131, 3474
Zero-point energy: 89.5 kcal/mol
Entropy at 298.15 K (vibrations below 60 cm^-1 counted as 60): 390.6 J/(mol K)
Rotational constants (GHz): 2.604, 0.885, 0.686

### CC(=O)OC[C@](O)(C#N)CC#N, C7H8N2O3

Harmonic vibrations (cm^-1): 32, 56, 74, 96, 103, 154, 171, 194, 239, 290, 326, 362, 391, 412, 468, 503, 574, 604, 614, 653, 706, 747, 858, 927, 948, 978, 1016, 1072, 1077, 1113, 1142, 1168, 1275, 1295, 1335, 1358, 1406, 1421, 1453, 1470, 1479, 1485, 1487, 1784, 2286, 2304, 3069, 3081, 3084, 3137, 3146, 3153, 3189, 3650
Zero-point energy: 93.5 kcal/mol
Entropy at 298.15 K (vibrations below 60 cm^-1 counted as 60): 466.6 J/(mol K)
Rotational constants (GHz): 1.572, 0.641, 0.551